Bonds broken and formed (calculated, isolated molecules, 298.15 K, bond dissociation enthalpies in kJ/mol, machine-learned potential, ±2 kJ/mol)

C=C(CN)COC=CCN + CCl -> C=C(C)CN + NCC=COCCl; broken C-C in C=C(CN)COC=CCN 404.3, C-Cl in CCl 349.7; formed C-C in C=C(C)CN 415.8, C-Cl in NCC=COCCl 346.5; ΔH 754.0 - 762.3 = -8.3 kJ/mol

N#CCC(=O)C=CCBr + OO -> OCBr + N#CCC(=O)C=CO; broken C-C in N#CCC(=O)C=CCBr 421.0, O-O in OO 209.5; formed C-O in OCBr 397.4, C-O in N#CCC(=O)C=CO 502.8; ΔH 630.5 - 900.2 = -269.7 kJ/mol